## Electron affinities of radicals (computed, isolated molecules, 298.15 K, ±2 kJ/mol)

| radical | anion | electron affinity (kJ/mol) |
| --- | --- | --- |
| [CH2]S(=O)(=O)c1ncccc1-c1ccccc1 | [CH2-]S(=O)(=O)c1ncccc1-c1ccccc1 | 225 |
| [CH2]S(=O)(=O)c1cccnc1S | [CH2-]S(=O)(=O)c1cccnc1S | 269 |
| CS(=O)(=O)c1cccnc1[S] | CS(=O)(=O)c1cccnc1[S-] | 311 |